Relaxed molecules: calculated positions (Å); atoms in the order of the SMILES, hydrogens last

**NC[C@H]([SiH3])C[N+](=O)[O-]**

18
NC[C@H]([SiH3])C[N+](=O)[O-]
N 1.08 -0.88 -1.28
C 0.18 0.28 -1.25
C -0.12 0.66 0.20
Si 1.49 1.02 1.12
C -0.88 -0.44 0.94
N -2.11 -0.81 0.16
O -2.04 -1.82 -0.53
O -3.06 -0.06 0.23
H 0.55 -1.73 -1.16
H 1.54 -0.95 -2.18
H -0.75 0.12 -1.81
H 0.70 1.11 -1.72
H -0.74 1.56 0.21
H 2.43 1.69 0.20
H 1.18 1.94 2.25
H 2.08 -0.20 1.68
H -1.23 -0.10 1.91
H -0.30 -1.35 1.03

**COc1ccc([C@](N)(O)C[S@](C)=O)cc1**

30
COc1ccc([C@](N)(O)C[S@](C)=O)cc1
C -1.94 -3.67 -3.10
O -0.80 -2.84 -3.11
C -0.60 -2.06 -2.01
C 0.53 -1.25 -2.04
C 0.82 -0.42 -0.97
C -0.02 -0.38 0.15
C 0.28 0.57 1.29
N 1.71 0.57 1.56
O -0.50 0.16 2.40
C -0.18 1.98 0.87
S 0.19 3.27 2.09
C 1.78 3.80 1.44
O 0.47 2.57 3.39
C -1.15 -1.18 0.17
C -1.45 -2.03 -0.90
H -2.86 -3.08 -3.03
H -1.90 -4.39 -2.28
H -1.93 -4.20 -4.05
H 1.18 -1.29 -2.91
H 1.70 0.20 -0.99
H 1.86 1.04 2.45
H 2.01 -0.39 1.67
H -0.32 0.81 3.10
H -1.26 1.96 0.75
H 0.29 2.28 -0.07
H 1.60 4.32 0.50
H 2.42 2.94 1.30
H 2.19 4.50 2.18
H -1.80 -1.17 1.03
H -2.32 -2.65 -0.86